Calculated interaction energies of COC and CS(C)(=O)=O, O···S (gas phase, molecules kept rigid in the shapes that they have in contact, zero with the same shapes far apart, from a machine-learned potential, ±0.1 kcal/mol):

distance (Å)	interaction energy (kcal/mol)
3.32	-3.4
3.52	-5.8
3.72	-6.4
3.92	-6.1
4.12	-5.4
4.42	-4.3
4.72	-3.3
5.22	-2.1
5.72	-1.4
6.72	-0.7
7.72	-0.4
9.72	-0.2